**Bonds broken and formed (computed, gas phase, 298.15 K, bond dissociation enthalpies in kcal/mol, ±0.5 kcal/mol)**

C#CCC(O)COC + N → C#CCC(O)CN + CO
Broken: C-O in C#CCC(O)COC 87.4, N-H in N 107.2
Formed: C-N in C#CCC(O)CN 88.6, O-H in CO 104.7
ΔH = 194.6 - 193.3 = 1.3 kcal/mol